# Computed enthalpies of homolysis (isolated molecules, 298.15 K, some bonds left out, machine-learned potential, ±0.5 kcal/mol)

## C=CCC(O)Cl

| bond | radicals formed | enthalpy of homolysis (kcal/mol) |
| --- | --- | --- |
| C-H | [CH]=CCC(O)Cl + hydrogen atom ([H]) | 111.8 |
| C-H | C=[C]CC(O)Cl + hydrogen atom ([H]) | 109.0 |
| O-H | C=CCC([O])Cl + hydrogen atom ([H]) | 106.9 |
| C-C | vinyl radical ([CH]=C) + [CH2]C(O)Cl | 101.7 |
| C-O | C=CC[CH]Cl + hydroxyl radical ([OH]) | 97.6 |
| C-H | C=CC[C](O)Cl + hydrogen atom ([H]) | 96.5 |
| C-H | C=C[CH]C(O)Cl + hydrogen atom ([H]) | 87.4 |
| C-Cl | C=CC[CH]O + chlorine atom ([Cl]) | 84.1 |
| C-C | allyl radical ([CH2]C=C) + O[CH]Cl | 74.5 |

## OCCC=CC1CO1

| bond | radicals formed | enthalpy of homolysis (kcal/mol) |
| --- | --- | --- |
| C-H | OCC[C]=CC1CO1 + hydrogen atom ([H]) | 108.2 |
| C-H | OCCC=[C]C1CO1 + hydrogen atom ([H]) | 108.0 |
| C-C | [CH]=CCCO + [CH]1CO1 | 107.7 |
| O-H | [O]CCC=CC1CO1 + hydrogen atom ([H]) | 106.0 |
| C-H | OCCC=CC1[CH]O1 + hydrogen atom ([H]) | 104.1 |
| C-C | [CH2]CO + [CH]=CC1CO1 | 102.8 |
| C-O | hydroxyl radical ([OH]) + [CH2]CC=CC1CO1 | 95.7 |
| C-H | O[CH]CC=CC1CO1 + hydrogen atom ([H]) | 94.3 |
| C-H | OCCC=C[C]1CO1 + hydrogen atom ([H]) | 93.1 |
| C-H | OC[CH]C=CC1CO1 + hydrogen atom ([H]) | 86.3 |
| C-C | [CH2]O + [CH2]C=CC1CO1 | 71.7 |

## C[Si](C)(C)CC(=O)S

| bond | radicals formed | enthalpy of homolysis (kcal/mol) |
| --- | --- | --- |
| C-H | [CH2][Si](C)(C)CC(=O)S + hydrogen atom ([H]) | 101.5 |
| C-H | C[Si](C)(C)[CH]C(=O)S + hydrogen atom ([H]) | 95.5 |
| C-Si | methyl radical ([CH3]) + C[Si](C)CC(=O)S | 93.8 |
| C-Si | C[Si](C)C + [CH2]C(=O)S | 89.7 |
| S-H | C[Si](C)(C)CC(=O)[S] + hydrogen atom ([H]) | 88.3 |
| C-C | [CH2][Si](C)(C)C + O=[C]S | 82.8 |
| C-S | C[Si](C)(C)C[C]=O + sulfanyl radical ([SH]) | 74.4 |

## COc1ccc(C=O)s1

| bond | radicals formed | enthalpy of homolysis (kcal/mol) |
| --- | --- | --- |
| C-H | COc1[c]cc(C=O)s1 + hydrogen atom ([H]) | 116.3 |
| C-H | COc1c[c]c(C=O)s1 + hydrogen atom ([H]) | 115.5 |
| C-C | COc1cc[c]s1 + formyl radical ([CH]=O) | 106.5 |
| C-O | methoxy radical (C[O]) + O=Cc1cc[c]s1 | 103.8 |
| C-H | [CH2]Oc1ccc(C=O)s1 + hydrogen atom ([H]) | 99.1 |
| C-H | COc1ccc([C]=O)s1 + hydrogen atom ([H]) | 89.9 |
| C-O | methyl radical ([CH3]) + [O]c1ccc(C=O)s1 | 52.2 |

## OCC1CCCO1

| bond | radicals formed | enthalpy of homolysis (kcal/mol) |
| --- | --- | --- |
| O-H | [O]CC1CCCO1 + hydrogen atom ([H]) | 107.0 |
| C-H | OCC1[CH]CCO1 + hydrogen atom ([H]) | 98.7 |
| C-H | OCC1C[CH]CO1 + hydrogen atom ([H]) | 98.1 |
| C-O | hydroxyl radical ([OH]) + [CH2]C1CCCO1 | 97.3 |
| C-H | O[CH]C1CCCO1 + hydrogen atom ([H]) | 94.9 |
| C-H | OC[C]1CCCO1 + hydrogen atom ([H]) | 93.9 |
| C-H | OCC1CC[CH]O1 + hydrogen atom ([H]) | 93.9 |
| C-C | [CH2]O + [CH]1CCCO1 | 84.4 |

## CCNC(=O)C(N)Br

| bond | radicals formed | enthalpy of homolysis (kcal/mol) |
| --- | --- | --- |
| N-H | CC[N]C(=O)C(N)Br + hydrogen atom ([H]) | 107.4 |
| N-H | CCNC(=O)C([NH])Br + hydrogen atom ([H]) | 103.9 |
| C-H | [CH2]CNC(=O)C(N)Br + hydrogen atom ([H]) | 102.5 |
| C-N | CC[NH] + NC(Br)[C]=O | 100.6 |
| C-N | ethyl radical ([CH2]C) + [NH]C(=O)C(N)Br | 97.4 |
| C-H | C[CH]NC(=O)C(N)Br + hydrogen atom ([H]) | 93.4 |
| C-H | CCNC(=O)[C](N)Br + hydrogen atom ([H]) | 86.9 |
| C-N | CCNC(=O)[CH]Br + amino radical ([NH2]) | 85.7 |
| C-C | CCN[C]=O + N[CH]Br | 85.2 |
| C-C | methyl radical ([CH3]) + [CH2]NC(=O)C(N)Br | 84.4 |
| C-Br | CCNC(=O)[CH]N + bromine atom ([Br]) | 61.1 |

## N#CCCC=[N+]=[N-]

| bond | radicals formed | enthalpy of homolysis (kcal/mol) |
| --- | --- | --- |
| C-C | [C]#N + [CH2]CC=[N+]=[N-] | 120.9 |
| C-H | N#CCC[C]=[N+]=[N-] + hydrogen atom ([H]) | 97.0 |
| C-H | N#C[CH]CC=[N+]=[N-] + hydrogen atom ([H]) | 93.6 |
| C-C | [CH2]CC#N + [CH]=[N+]=[N-] | 86.6 |
| C-H | N#CC[CH]C=[N+]=[N-] + hydrogen atom ([H]) | 83.7 |
| C-C | [CH2]C#N + [CH2]C=[N+]=[N-] | 64.5 |

## C#CCC(=S)C(=O)OC

| bond | radicals formed | enthalpy of homolysis (kcal/mol) |
| --- | --- | --- |
| C-H | [C]#CCC(=S)C(=O)OC + hydrogen atom ([H]) | 133.7 |
| C-C | [C]#C + [CH2]C(=S)C(=O)OC | 103.0 |
| C-H | C#CCC(=S)C(=O)O[CH2] + hydrogen atom ([H]) | 99.6 |
| C-C | C#CC[C]=S + CO[C]=O | 83.6 |
| C-O | C#CCC(=S)[C]=O + methoxy radical (C[O]) | 78.5 |
| C-H | C#C[CH]C(=S)C(=O)OC + hydrogen atom ([H]) | 75.9 |
| C-C | C#C[CH2] + COC(=O)[C]=S | 69.7 |